# Geometry and vibrations (computed, gas phase, Å, at the energy minimum)

## N#COB(OC(N)=O)[C@H]1O[C@H]([C@@H](CCO)[C@H]2CCCO2)C[C@H]1N, C13H22BN3O6

Harmonic vibrations (cm^-1): 18, 23, 35, 40, 49, 59, 70, 79, 86, 103, 107, 112, 122, 155, 158, 160, 211, 218, 235, 245, 252, 253, 306, 319, 326, 356, 381, 399, 425, 469, 512, 523, 530, 570, 580, 584, 588, 627, 666, 684, 710, 723, 763, 785, 794, 848, 875, 892, 903, 909, 926, 953, 961, 979, 985, 996, 1005, 1025, 1036, 1045, 1081, 1092, 1104, 1111, 1115, 1123, 1126, 1133, 1142, 1146, 1181, 1195, 1206, 1222, 1248, 1259, 1264, 1282, 1287, 1294, 1301, 1308, 1317, 1333, 1347, 1349, 1358, 1361, 1373, 1388, 1392, 1394, 1398, 1405, 1422, 1429, 1438, 1485, 1501, 1502, 1502, 1525, 1538, 1626, 1646, 1818, 2321, 2961, 3007, 3014, 3022, 3026, 3027, 3054, 3054, 3066, 3067, 3087, 3091, 3093, 3118, 3119, 3121, 3135, 3498, 3589, 3629, 3769, 3842
Zero-point energy: 233.8 kcal/mol
Entropy at 298.15 K (vibrations below 60 cm^-1 counted as 60): 697.4 J/(mol K)
Rotational constants (GHz): 0.370, 0.153, 0.118

45
C13H22BN3O6
H -2.541 2.471 -0.669
H -0.921 1.386 -6.255
H 0.920 -4.147 2.662
H 1.699 1.144 0.245
C 0.840 0.480 0.358
H -0.940 -2.147 -0.069
H -1.904 -3.455 1.765
N 1.590 4.043 -3.724
C -0.009 -3.584 2.785
C -0.857 -3.651 1.527
H -2.788 1.452 -1.930
C 2.592 1.297 2.683
H 0.667 -2.793 0.248
B -0.077 1.269 -2.652
H -0.819 -0.756 -2.083
H -0.220 2.365 0.215
C -0.441 1.325 0.457
C 1.429 0.326 2.809
C -1.381 0.767 -0.612
O -0.518 1.410 -3.942
H -0.943 -0.898 1.992
H -0.889 1.295 1.448
N -1.599 0.820 -5.784
H 2.342 2.142 2.036
C -0.016 -1.453 1.790
N -2.084 1.841 -1.315
H 1.667 -0.386 3.596
C -1.598 0.744 -4.442
O -2.423 0.184 -3.763
H 2.289 2.208 4.374
H 0.536 0.870 3.138
H 2.001 -1.045 1.266
H -0.792 -4.614 1.026
H -2.391 0.458 -6.278
O 0.305 -2.203 2.971
C -0.402 0.129 -1.604
O 0.733 -0.286 -0.850
C 1.258 3.148 -3.067
H 3.454 0.793 2.246
O 0.932 2.168 -2.289
C 1.114 -0.459 1.531
H -2.050 0.017 -0.181
C -0.275 -2.502 0.713
O 3.029 1.770 3.950
H -0.519 -3.943 3.677

## CCS[C@H](N)Nc1nc(O[C@H](CN)NN)ns1, C7H17N7OS2

Harmonic vibrations (cm^-1): 16, 24, 39, 48, 60, 69, 87, 122, 127, 137, 161, 189, 222, 232, 242, 248, 268, 291, 316, 321, 336, 341, 384, 422, 436, 463, 521, 540, 609, 633, 689, 709, 711, 738, 751, 791, 821, 838, 854, 864, 877, 912, 936, 979, 996, 1005, 1042, 1054, 1080, 1088, 1104, 1146, 1169, 1194, 1200, 1218, 1229, 1269, 1297, 1306, 1313, 1325, 1352, 1376, 1404, 1418, 1425, 1456, 1495, 1503, 1504, 1511, 1512, 1538, 1563, 1583, 1656, 1659, 1683, 3003, 3045, 3056, 3101, 3106, 3114, 3119, 3124, 3131, 3458, 3497, 3514, 3563, 3581, 3593, 3600, 3614
Zero-point energy: 174.8 kcal/mol
Entropy at 298.15 K (vibrations below 60 cm^-1 counted as 60): 610.5 J/(mol K)
Rotational constants (GHz): 0.679, 0.157, 0.148

34
C7H17N7OS2
H 1.849 -1.523 -0.058
H -2.640 2.737 -0.075
H 1.495 -2.911 -2.215
C -1.251 4.299 -0.579
C -0.485 -1.147 0.880
N -0.790 3.947 2.401
N 2.326 -2.113 1.861
S 2.102 -3.920 -0.136
N -2.143 0.633 1.116
H -0.881 4.586 -2.566
N 0.186 -2.325 0.823
H 0.019 3.422 2.083
H -2.007 5.081 -0.528
C 1.618 -2.337 0.624
H -0.614 4.926 2.231
H 3.299 -1.909 1.678
H 2.558 -5.115 -2.766
H 0.127 -3.750 -1.477
C -1.718 3.169 0.308
N -0.008 -0.014 0.437
N -1.945 3.571 1.656
H -2.398 2.820 2.157
C 1.495 -5.050 -2.539
H -0.199 -3.111 1.321
S -2.105 -0.992 1.478
H 1.201 -5.960 -2.018
H 2.290 -2.934 2.453
H -0.316 4.703 -0.175
N -1.143 3.826 -1.954
C -0.981 0.930 0.591
H -0.412 3.130 -2.013
H 0.947 -5.003 -3.478
O -0.669 2.157 0.179
C 1.191 -3.821 -1.698

## COCC1=CCC[C@H]1c1ccc(OC)cc1, C14H18O2

Harmonic vibrations (cm^-1): 23, 35, 66, 71, 90, 102, 127, 170, 190, 230, 234, 266, 292, 318, 338, 373, 420, 437, 447, 490, 551, 594, 631, 648, 705, 741, 773, 821, 825, 838, 844, 872, 924, 939, 947, 968, 980, 992, 1022, 1031, 1042, 1073, 1085, 1125, 1153, 1168, 1183, 1185, 1194, 1207, 1213, 1227, 1235, 1250, 1258, 1270, 1278, 1297, 1325, 1331, 1337, 1361, 1384, 1415, 1455, 1478, 1479, 1490, 1499, 1506, 1507, 1508, 1518, 1520, 1553, 1630, 1664, 1707, 2973, 2992, 3017, 3020, 3024, 3027, 3047, 3056, 3078, 3086, 3111, 3138, 3156, 3165, 3175, 3187, 3202, 3218
Zero-point energy: 183.2 kcal/mol
Entropy at 298.15 K (vibrations below 60 cm^-1 counted as 60): 527.0 J/(mol K)
Rotational constants (GHz): 0.842, 0.313, 0.257

34
C14H18O2
H 5.605 -1.897 -1.374
C 0.372 0.585 0.206
H -2.344 2.290 3.316
C -2.091 0.373 0.767
H -3.244 -2.394 -1.906
C 2.290 0.061 -1.195
C 2.101 -0.923 0.996
H -2.515 -1.413 -3.195
H 4.151 -1.628 -2.358
H 2.513 -1.573 1.755
C -2.350 2.202 2.229
H -1.475 -2.279 -2.041
H 0.679 1.353 -1.763
C 1.079 0.722 -0.979
C -2.852 0.870 1.745
H -3.759 0.406 2.109
H -1.462 -1.568 0.156
O 3.971 -1.457 -0.298
C 2.803 -0.763 -0.201
C 0.906 -0.256 1.191
H -3.218 -1.397 0.362
H -2.990 3.003 1.850
H -1.189 1.827 -0.494
H 2.810 0.199 -2.130
H 0.368 -0.393 2.121
C -2.313 -0.889 0.012
O -2.423 -0.568 -1.363
H 5.001 -0.245 -1.629
C -2.413 -1.729 -2.161
C 4.714 -1.288 -1.488
C -0.937 1.297 0.429
C -0.935 2.272 1.627
H -0.213 1.917 2.364
H -0.640 3.280 1.339